## Conformers of FC(F)(F)Oc1cc(-c2ccncc2)n[nH]1, computed (gas phase, atoms numbered as in the SMILES, hydrogens last, ±0.1 kcal/mol)

{"conformer": "1", "shape": "F1-C2-O5-C6 -60°; C2-O5-C6-C7 -1°; C7-C8-C9-C10 -180°", "energy_above_the_lowest_kcal_per_mol": 0.00}
{"conformer": "2", "shape": "F1-C2-O5-C6 60°; C2-O5-C6-C7 180°; C7-C8-C9-C10 1°", "energy_above_the_lowest_kcal_per_mol": 1.92}